Geometry and vibrations (computed, isolated molecules, Å, at the energy minimum):

C[C@@H](C[C@@H]1CO1)OC(=O)COc1ccccc1, C13H16O4

Vibrational wavenumbers, cm⁻¹: 13, 28, 46, 61, 72, 75, 121, 146, 178, 225, 247, 270, 271, 331, 336, 377, 416, 420, 436, 514, 525, 574, 602, 616, 627, 672, 705, 766, 801, 818, 836, 854, 869, 883, 902, 934, 974, 978, 979, 998, 1014, 1016, 1043, 1051, 1084, 1105, 1115, 1130, 1147, 1159, 1171, 1176, 1196, 1197, 1248, 1256, 1295, 1296, 1321, 1334, 1356, 1361, 1378, 1386, 1394, 1420, 1458, 1484, 1487, 1494, 1495, 1515, 1534, 1535, 1638, 1651, 1791, 3048, 3051, 3060, 3085, 3100, 3106, 3126, 3127, 3148, 3148, 3184, 3191, 3202, 3203, 3207, 3214
Zero-point energy: 170.7 kcal/mol
Entropy at 298.15 K (vibrations below 60 cm^-1 counted as 60): 539.7 J/(mol K)
Rotational constants (GHz): 0.511, 0.463, 0.306

33
C[C@@H](C[C@@H]1CO1)OC(=O)COc1ccccc1
O 1.365 -0.830 -0.317
C -1.338 -0.747 2.339
C 2.279 1.337 -0.354
C 0.400 3.072 0.044
C -2.390 0.152 2.272
C -3.112 0.310 1.090
C 0.774 0.533 -2.237
O 1.395 3.165 1.068
O 0.063 -2.348 1.382
C -0.996 -1.501 1.217
H 2.721 -0.240 -1.755
H 1.115 1.358 -2.862
C -1.712 -1.358 0.033
H 2.689 2.132 -0.978
H -1.462 -1.926 -0.851
C 1.857 0.177 -1.239
H 0.551 -0.315 -2.878
H 0.664 3.554 -0.890
H 3.072 1.001 0.316
H -0.189 -3.580 -0.277
C 0.569 -2.987 0.238
H 0.646 1.188 1.123
C -2.768 -0.448 -0.020
H -0.134 0.842 -1.720
C 1.204 -2.061 -0.787
O 1.523 -2.443 -1.885
H -3.320 -0.338 -0.943
C 1.148 1.891 0.468
H 1.343 -3.665 0.591
H -0.619 3.209 0.382
H -2.646 0.734 3.146
H -3.931 1.012 1.039
H -0.764 -0.878 3.244

C[C@@H](CC=O)OC(=O)CC(=O)O, C7H10O5

Vibrational wavenumbers, cm⁻¹: 25, 42, 59, 93, 106, 144, 161, 196, 242, 265, 296, 389, 404, 418, 462, 519, 637, 650, 708, 723, 791, 816, 853, 888, 912, 970, 976, 984, 998, 1109, 1150, 1179, 1206, 1247, 1258, 1277, 1324, 1377, 1406, 1414, 1423, 1423, 1442, 1451, 1464, 1498, 1509, 1756, 1782, 1843, 2943, 3037, 3047, 3058, 3079, 3112, 3131, 3141, 3151, 3518
Zero-point energy: 107.9 kcal/mol
Entropy at 298.15 K (vibrations below 60 cm^-1 counted as 60): 470.8 J/(mol K)
Rotational constants (GHz): 1.757, 0.468, 0.424

22
C[C@@H](CC=O)OC(=O)CC(=O)O
H 0.838 -0.973 -3.033
C 0.536 -0.720 2.782
H 0.932 3.020 1.010
H -0.768 2.671 0.661
O -1.842 -2.174 -3.631
H 0.753 1.375 2.964
O 0.243 -1.417 -3.667
C 0.183 0.677 2.343
C -0.976 -1.434 -1.553
H -1.995 -1.165 -1.295
C -0.906 -1.696 -3.053
C 0.475 0.930 0.882
H -0.871 0.860 2.566
O 1.083 -1.529 2.075
O 1.062 -0.149 -1.488
O -0.446 0.074 0.157
H 1.483 0.602 0.639
H 0.460 2.477 -0.602
C -0.005 -0.436 -0.985
H 0.270 -0.974 3.823
H -0.765 -2.384 -1.055
C 0.257 2.364 0.460

C[C@@H](CC=O)OC(=O)CC(C)(C)C, C10H18O3

Vibrational wavenumbers, cm⁻¹: 25, 44, 55, 72, 111, 153, 173, 200, 203, 227, 243, 267, 278, 286, 309, 338, 381, 397, 400, 426, 448, 475, 631, 691, 722, 756, 814, 867, 894, 929, 941, 954, 954, 963, 966, 971, 1007, 1059, 1070, 1114, 1156, 1159, 1181, 1236, 1259, 1273, 1286, 1322, 1331, 1360, 1380, 1404, 1408, 1411, 1422, 1426, 1434, 1452, 1479, 1486, 1489, 1492, 1504, 1507, 1512, 1514, 1522, 1777, 1781, 2931, 3025, 3028, 3030, 3033, 3050, 3060, 3074, 3102, 3103, 3104, 3104, 3106, 3110, 3119, 3126, 3131, 3150
Zero-point energy: 168.9 kcal/mol
Entropy at 298.15 K (vibrations below 60 cm^-1 counted as 60): 514.5 J/(mol K)
Rotational constants (GHz): 1.638, 0.374, 0.360

31
C[C@@H](CC=O)OC(=O)CC(C)(C)C
C 1.919 2.660 1.322
H 0.679 3.895 -2.444
H -0.126 1.808 -1.335
O 0.492 4.721 -0.626
C -1.980 -1.966 -0.883
C -0.725 -1.198 1.171
H -2.858 -2.207 -0.283
C 0.658 2.193 0.635
H 0.308 -3.713 1.021
C -0.608 -3.560 0.448
H 1.437 -1.884 -0.361
H -1.456 -3.801 1.090
H -0.606 -4.261 -0.387
H -1.958 -2.643 -1.738
O 0.521 0.792 0.966
C -0.703 -2.125 -0.063
H 1.626 1.897 -1.278
O -1.660 0.894 0.428
C 0.625 3.763 -1.349
H 1.840 2.512 2.397
H 0.136 -1.418 1.800
H 2.778 2.097 0.957
H -1.637 -1.387 1.739
C -0.708 0.263 0.817
C 0.513 -1.818 -0.935
C 0.710 2.341 -0.875
H -0.214 2.721 1.016
H -2.098 -0.948 -1.250
H 0.570 -2.529 -1.760
H 0.454 -0.816 -1.362
H 2.074 3.718 1.124

C[C@@H](CC=O)OC(=O)CCF, C7H11FO3

Vibrational wavenumbers, cm⁻¹: 23, 47, 60, 104, 117, 151, 185, 198, 237, 276, 290, 381, 408, 449, 494, 610, 696, 701, 732, 874, 888, 897, 935, 970, 981, 1031, 1072, 1104, 1122, 1157, 1182, 1220, 1261, 1271, 1288, 1333, 1372, 1403, 1416, 1423, 1426, 1430, 1454, 1465, 1505, 1507, 1516, 1778, 1790, 2936, 3036, 3051, 3063, 3079, 3079, 3106, 3131, 3133, 3145, 3150
Zero-point energy: 111.7 kcal/mol
Entropy at 298.15 K (vibrations below 60 cm^-1 counted as 60): 460.3 J/(mol K)
Rotational constants (GHz): 2.156, 0.520, 0.479

22
C[C@@H](CC=O)OC(=O)CCF
H -2.502 -1.903 1.249
C 3.113 1.361 -0.822
H 3.165 -0.747 -0.536
H -1.214 1.193 -0.569
H 4.177 1.487 -0.634
F 2.456 2.458 -0.279
O 0.416 -0.509 0.507
C -0.982 -0.788 0.246
O 0.716 -0.004 -1.666
H 2.697 0.154 0.909
H 2.917 1.354 -1.892
C -1.455 -1.645 1.395
C -3.137 0.381 -0.369
H -1.050 -1.325 -0.698
O -3.648 -0.667 -0.682
H -3.705 1.324 -0.449
H -0.873 -2.563 1.449
C 2.589 0.105 -0.171
H -1.346 -1.109 2.337
C -1.728 0.528 0.130
H -1.753 1.047 1.093
C 1.147 -0.130 -0.548

C[C@@H](CC=O)OC(=O)C[Si](C)(C)C, C9H18O3Si

Vibrational wavenumbers, cm⁻¹: 8, 38, 42, 64, 106, 116, 137, 150, 153, 157, 164, 178, 198, 206, 216, 226, 255, 270, 310, 388, 422, 470, 567, 633, 673, 679, 692, 702, 715, 721, 738, 745, 815, 825, 866, 872, 880, 884, 910, 959, 970, 1007, 1108, 1124, 1156, 1166, 1182, 1259, 1288, 1291, 1294, 1300, 1331, 1374, 1410, 1421, 1426, 1450, 1452, 1456, 1457, 1459, 1469, 1470, 1476, 1504, 1507, 1769, 1780, 2930, 3028, 3028, 3029, 3030, 3049, 3066, 3072, 3105, 3111, 3112, 3114, 3114, 3115, 3117, 3131, 3132, 3150
Zero-point energy: 161.5 kcal/mol
Entropy at 298.15 K (vibrations below 60 cm^-1 counted as 60): 562.9 J/(mol K)
Rotational constants (GHz): 1.341, 0.327, 0.319

31
C[C@@H](CC=O)OC(=O)C[Si](C)(C)C
Si 0.854 -0.514 -2.050
C -0.673 -1.155 0.218
H -0.261 1.997 1.766
H 0.236 -1.058 3.849
H 2.629 0.460 -0.621
C -0.629 0.174 -2.944
H 1.138 1.383 -0.481
H 1.130 -2.186 -0.252
H -1.576 1.338 0.807
H 2.353 -0.741 -4.002
O -0.015 -0.682 1.298
H 2.840 -1.841 -2.714
H 1.453 -2.231 -3.732
H -1.184 -0.617 -3.450
C -0.007 -0.036 3.568
C 0.262 -1.772 -0.763
C -0.824 -0.024 2.298
H -1.315 0.659 -2.249
O -2.727 1.601 3.628
H -0.576 0.424 4.372
C -1.161 1.377 1.818
H 2.163 1.579 -1.903
C -2.175 2.086 2.670
H -0.326 0.906 -3.693
H -2.412 3.117 2.353
C 1.979 -1.417 -3.232
H -1.745 -0.591 2.421
O -1.866 -1.037 0.066
H 0.923 0.514 3.425
H -0.269 -2.566 -1.288
C 1.782 0.853 -1.183

C[C@@H](CCC#N)OC(=O)CC1CC1, C10H15NO2

Vibrational wavenumbers, cm⁻¹: 46, 50, 70, 84, 107, 118, 128, 200, 219, 224, 252, 295, 346, 366, 368, 419, 458, 473, 578, 590, 712, 780, 797, 820, 850, 862, 888, 915, 943, 954, 964, 984, 1027, 1055, 1062, 1084, 1096, 1134, 1153, 1164, 1170, 1203, 1204, 1234, 1254, 1271, 1279, 1348, 1359, 1375, 1393, 1420, 1425, 1443, 1461, 1473, 1479, 1481, 1497, 1508, 1524, 1791, 2296, 3044, 3046, 3050, 3065, 3084, 3089, 3103, 3116, 3129, 3137, 3144, 3149, 3176, 3230, 3245
Zero-point energy: 149.1 kcal/mol
Entropy at 298.15 K (vibrations below 60 cm^-1 counted as 60): 493.9 J/(mol K)
Rotational constants (GHz): 1.332, 0.520, 0.427

28
C[C@@H](CCC#N)OC(=O)CC1CC1
H -1.897 3.674 -0.742
H -1.001 1.634 0.386
C -1.384 2.131 -2.256
C -0.698 -2.568 -0.095
H -1.048 4.333 -2.210
H -1.239 -3.513 -0.129
C -0.027 1.777 -0.087
H 0.569 2.376 0.604
O 0.679 -0.156 1.040
N -2.491 -0.659 -0.132
H -0.097 -2.492 -1.002
C 2.115 -1.478 2.381
C -1.696 -1.499 -0.122
H 0.743 2.616 -1.958
C 0.615 0.420 -0.182
O 1.021 -0.103 -1.188
C -1.258 3.475 -1.590
C 0.196 -2.528 1.149
C -0.179 2.445 -1.421
H -1.254 2.083 -3.326
H -2.098 1.432 -1.846
H 1.490 -1.278 3.251
H 2.892 -0.719 2.331
C 1.280 -1.463 1.120
H 2.587 -2.451 2.509
H 1.905 -1.599 0.238
H 0.693 -3.495 1.236
H -0.417 -2.395 2.042